**Conformers (calculated, gas phase, atoms numbered as in the SMILES, hydrogens last, from a machine-learned potential, ±0.4 kJ/mol)**

CC(C)[C@@H](O)CNCc1cccc([C@H](N)CBr)n1

conformer	shape	energy above the lowest (kJ/mol)
1	C1-C2-C4-O5 59°; C2-C4-O5-H27 86°; C2-C4-C6-N7 -66°; C4-C6-N7-C8 -170°; C6-N7-C8-C9 -62°; hydrogen bond O5-H···N7 2.23 Å	0.00
2	C1-C2-C4-O5 -61°; C2-C4-O5-H27 158°; C2-C4-C6-N7 -174°; C4-C6-N7-C8 -80°; C6-N7-C8-C9 -168°; hydrogen bond O5-H···N7 2.14 Å	3.18
3	C1-C2-C4-O5 166°; C2-C4-O5-H27 -157°; C2-C4-C6-N7 154°; C4-C6-N7-C8 68°; C6-N7-C8-C9 -101°; hydrogen bond O5-H···N18 1.85 Å	5.94
4	C1-C2-C4-O5 -57°; C2-C4-O5-H27 166°; C2-C4-C6-N7 -168°; C4-C6-N7-C8 -87°; C6-N7-C8-C9 73°; hydrogen bond O5-H···N7 2.14 Å; hydrogen bond N15-H···O5 2.13 Å	6.04
5	C1-C2-C4-O5 61°; C2-C4-O5-H27 87°; C2-C4-C6-N7 -65°; C4-C6-N7-C8 -176°; C6-N7-C8-C9 -63°; hydrogen bond O5-H···N7 2.25 Å	7.30

CC(=O)C[C@@H]1C(=O)OC[C@@H]1Oc1ccccc1

conformer	shape	energy above the lowest (kJ/mol)
1	C1-C2-C4-C5 -171°; C2-C4-C5-C6 178°; C9-C10-O11-C12 85°; C10-O11-C12-C13 62°	0.00
2	C1-C2-C4-C5 -173°; C2-C4-C5-C6 179°; C9-C10-O11-C12 82°; C10-O11-C12-C13 -120°	0.03
3	C1-C2-C4-C5 -175°; C2-C4-C5-C6 180°; C9-C10-O11-C12 83°; C10-O11-C12-C13 -120°	0.13
4	C1-C2-C4-C5 139°; C2-C4-C5-C6 -75°; C9-C10-O11-C12 77°; C10-O11-C12-C13 2°	4.01
5	C1-C2-C4-C5 162°; C2-C4-C5-C6 60°; C9-C10-O11-C12 164°; C10-O11-C12-C13 -176°	4.78

CC(=O)C[C@@H]1C(=O)OC[C@H]1Oc1ccccc1

conformer	shape	energy above the lowest (kJ/mol)
1	C1-C2-C4-C5 -173°; C2-C4-C5-C6 60°; C9-C10-O11-C12 -74°; C10-O11-C12-C13 1°	0.00
2	C1-C2-C4-C5 -173°; C2-C4-C5-C6 63°; C9-C10-O11-C12 -175°; C10-O11-C12-C13 -169°	2.72
3	C1-C2-C4-C5 88°; C2-C4-C5-C6 -176°; C9-C10-O11-C12 -179°; C10-O11-C12-C13 20°	6.33